# Isomers, calculated (gas phase, 298.15 K)

## C17H25N3OS (±1.3 kJ/mol)

| isomer | relative enthalpy (kJ/mol) |
| --- | --- |
| NC(=O)[C@@H]1CC[C@H](NC[C@@H]2CCCCc3cccnc32)CS1 | 1.0 |
| NC(=O)[C@@H]1CC[C@@H](NC[C@H]2CCCCc3cccnc32)CS1 | 0.5 |
| NC(=O)[C@@H]1CC[C@@H](NC[C@@H]2CCCCc3cccnc32)CS1 | 0.0 |

## C10H12FN (±0.9 kJ/mol)

| isomer | relative enthalpy (kJ/mol) |
| --- | --- |
| FCC/N=C\Cc1ccccc1 | 13.7 |
| FCC/N=C/Cc1ccccc1 | 0.0 |

## C14H24N6O (±1.3 kJ/mol)

| isomer | relative enthalpy (kJ/mol) |
| --- | --- |
| CCN(c1ccnnn1)[C@]1(N(C)C)CC[C@@H](/C=N/O)CC1 | 13.1 |
| CCN(c1ccnnn1)[C@]1(N(C)C)CC[C@@H](/C=N\O)CC1 | 6.3 |
| CCN(c1ccnnn1)[C@]1(N(C)C)CC[C@H](/C=N\O)CC1 | 0.0 |

## C10H16F3N3O2Si (±3 kJ/mol)

| isomer | relative enthalpy (kJ/mol) |
| --- | --- |
| CNc1cc([Si](C)(C)COC(F)(F)F)nnc1CO | 3.8 |
| C[Si@@](CCO)(COC(F)(F)F)c1ccnc(NN)c1 | 0.0 |

## C6H10ClNO (±0.8 kJ/mol)

| isomer | relative enthalpy (kJ/mol) |
| --- | --- |
| CC(=O)C[C@@H]1C[N@]1CCl | 12.5 |
| CC(=O)C[C@@H]1C[N@@]1CCl | 0.0 |

## C13H19NO3S (±3 kJ/mol)

| isomer | relative enthalpy (kJ/mol) |
| --- | --- |
| CCC[C@@H](C(=O)NCS(C)(=O)=O)c1ccccc1 | 10.1 |
| CC(C)(C)CNC(=O)c1cccc(S(C)(=O)=O)c1 | 2.1 |
| CC(C)(C)c1cccc(C(=O)NCS(C)(=O)=O)c1 | 0.3 |
| CC(C)(C)[C@@H](NC(=O)c1ccccc1)S(C)(=O)=O | 0.0 |